**Computed heats of reaction (gas phase, 298.15 K, from a machine-learned potential, ±0.9 kcal/mol)**

| reaction | heat of reaction (kcal/mol) | ΔG (kcal/mol) |
| --- | --- | --- |
| CC(COc1ccc(Cl)cc1)OC(=O)CC=O + Cl -> CC(COc1ccccc1)OC(=O)CC=O + ClCl | 29.0 | 28.0 |
| CC(COc1ccccc1)OC(=O)CCO -> CC(COc1ccccc1)OC(=O)CC=O + [H][H] | 21.4 | 11.8 |